Electron affinities of radicals (calculated, isolated molecules, 298.15 K, ±0.6 kcal/mol)

radical: anion | electron affinity (kcal/mol)
CC(C)C1C[CH]C(=O)O1: CC(C)C1C[CH-]C(=O)O1 | 40.1
C=CCC([O])O: C=CCC([O-])O | 59.1
[CH2]C(=O)Nc1cccnc1P(C)(C)=O: [CH2-]C(=O)Nc1cccnc1P(C)(C)=O | 45.3
CC(=O)[N]c1cccnc1P(C)(C)=O: CC(=O)[N-]c1cccnc1P(C)(C)=O | 72.8
CC1(NO)CCCC2NCCC21S([NH])(=O)=O: CC1(NO)CCCC2NCCC21S([NH-])(=O)=O | 80.0